Distorted molecules: calculated forces (kcal/mol/Å, ±0.2) and positions (Å); atoms in the order of the SMILES, hydrogens last

COc1ccc(/C=C(\N)C2CC2)cc1

Energy above the relaxed shape: 106.0 kcal/mol

29
forces, positions
C 150.8 50.4 92.6 -4.584 -0.044 -2.825
O -148.4 87.3 -86.1 -3.572 -1.284 -2.214
C 68.7 -95.6 40.5 -2.488 -0.722 -1.790
C 89.0 -4.3 16.9 -1.698 -1.854 -1.445
C -17.8 3.9 3.0 -0.386 -1.661 -0.854
C -65.2 -13.5 -6.2 0.091 -0.344 -0.510
C -67.1 102.0 34.5 1.391 -0.193 0.182
C -33.4 -88.6 -61.4 1.633 0.846 1.104
N 105.2 -20.0 -40.6 0.663 1.749 1.571
C -39.6 41.4 -84.0 2.991 0.768 1.702
C -11.6 40.6 47.4 3.898 -0.418 1.759
C 52.4 -54.6 145.3 3.146 0.371 2.990
C 144.2 -94.0 31.5 -0.951 0.741 -0.765
C -109.6 66.8 -45.5 -2.038 0.525 -1.468
H -23.8 -36.2 17.7 -3.923 0.642 -3.480
H -3.3 -25.8 -32.6 -4.772 0.572 -1.877
H -77.2 -48.7 -42.2 -5.385 -0.408 -3.268
H -0.3 41.7 11.7 -1.971 -2.918 -1.743
H -17.0 24.9 -14.7 0.234 -2.556 -0.551
H 36.1 -40.0 -19.9 2.218 -0.760 -0.004
H -9.5 29.8 60.4 0.982 2.025 2.429
H -56.8 -9.9 -4.5 -0.249 1.627 1.309
H 42.2 55.3 -20.0 3.429 1.670 1.534
H -11.9 -22.9 -5.3 3.521 -1.375 1.561
H -14.2 5.0 -3.6 4.984 -0.299 1.739
H 17.1 0.5 -11.9 2.305 -0.131 3.509
H -32.6 -22.5 -42.4 3.844 0.914 3.765
H 12.0 68.2 9.4 -0.513 1.651 -0.678
H 21.4 -41.1 10.1 -2.650 1.470 -1.746

Bond to hydrogen, length, relaxed length, force on H away from its neighbour:
C1–H15 1.156 1.092 -45.1
C1–H16 1.146 1.092 -40.3
C1–H17 0.985 1.085 99.7
C4–H18 1.138 1.081 -42.0
C5–H19 1.130 1.082 -33.0
C7–H20 1.020 1.081 55.1
N9–H21 0.956 1.008 59.6
N9–H22 0.957 1.009 56.6
C10–H23 1.017 1.082 70.5
C11–H24 1.047 1.078 26.2
C11–H25 1.093 1.078 -13.5
C12–H26 1.108 1.080 -18.8
C12–H27 1.176 1.080 -57.7
C13–H28 1.014 1.082 67.2
C14–H29 1.160 1.079 -47.2

C#CCC(O)(O)[S@](C)=O

Energy above the relaxed shape: 31.0 kcal/mol

17
forces, positions
C 0.1 -0.2 -0.9 0.526 0.122 -2.913
C -1.6 1.9 0.1 0.003 0.570 -1.925
C -4.5 12.4 -2.3 -0.631 1.064 -0.707
C -10.1 17.3 -11.0 0.211 0.825 0.532
O -1.6 -7.4 -1.0 1.319 1.665 0.477
O 5.3 -9.1 -13.3 -0.551 1.003 1.663
S 35.2 6.9 154.9 0.864 -0.910 0.382
C -19.5 -8.3 -24.6 -0.601 -1.838 0.407
O -2.6 0.9 -97.4 1.146 -0.937 2.163
H 0.1 -0.1 -0.1 0.996 -0.255 -3.787
H -0.6 -0.3 0.3 -1.598 0.588 -0.563
H -1.5 0.3 -1.2 -0.796 2.140 -0.772
H -0.4 -3.3 1.1 1.805 1.574 1.304
H 6.7 -7.1 -2.1 -0.109 0.472 2.360
H 4.7 2.4 -0.1 -0.385 -2.861 0.703
H 6.8 4.2 0.5 -1.387 -1.419 1.032
H -16.4 -10.3 -2.7 -0.857 -1.800 -0.650

Bond to hydrogen, length, relaxed length, force on H away from its neighbour:
C1–H10 1.062 1.062 0.2
C3–H11 1.087 1.087 0.7
C3–H12 1.091 1.091 0.6
O5–H13 0.964 0.964 1.1
O6–H14 0.981 0.981 5.4
C8–H15 1.087 1.087 -1.4
C8–H16 1.088 1.088 -3.0
C8–H17 1.088 1.088 6.1

COCCN=C=O

Energy above the relaxed shape: 7.1 kcal/mol

14
forces, positions
C 14.6 10.2 -68.4 0.362 0.108 -1.940
O 5.1 -10.4 2.1 -0.126 0.445 -0.693
C -63.5 2.4 -25.8 -0.408 -0.721 0.034
C -15.9 32.0 56.7 -0.806 -0.305 1.379
N 5.4 -1.5 -3.9 0.285 0.388 2.076
C -4.6 -1.7 1.2 1.091 1.216 1.709
O -5.1 -6.4 1.4 1.919 2.024 1.509
H 10.8 12.1 27.7 -0.359 -0.441 -2.637
H -11.6 4.6 10.9 1.299 -0.492 -1.945
H -7.1 -17.2 15.8 0.620 1.052 -2.493
H 24.1 -15.4 -1.5 0.394 -1.411 0.050
H 24.7 5.2 5.7 -1.329 -1.219 -0.415
H 8.1 4.4 -9.8 -1.132 -1.141 2.020
H 15.1 -18.4 -12.3 -1.660 0.427 1.404

Bond to hydrogen, length, relaxed length, force on H away from its neighbour:
C1–H8 1.143 1.094 -29.5
C1–H9 1.113 1.093 -12.3
C1–H10 1.124 1.085 -23.8
C3–H11 1.058 1.096 28.3
C3–H12 1.139 1.097 -24.5
C4–H13 1.103 1.088 -11.4
C4–H14 1.125 1.089 -23.7

CC#C[C@H]1CC[C@@H]1OC(F)(F)F

Energy above the relaxed shape: 9.8 kcal/mol

21
forces, positions
C -20.3 -19.9 -41.3 0.479 -1.555 -3.681
C -4.7 2.4 -16.2 0.393 -1.310 -2.263
C -2.0 7.6 29.4 0.265 -1.118 -1.089
C -0.8 -24.6 -4.9 0.170 -0.820 0.335
C 7.8 9.8 -22.2 1.462 -0.647 1.184
C 63.2 74.2 -9.2 0.695 0.393 2.003
C 15.3 31.5 -0.6 -0.235 0.552 0.802
O -21.8 -15.0 -5.0 -1.603 0.740 1.072
C -26.4 35.7 7.6 -2.004 1.972 1.299
F 7.2 -8.4 -6.7 -1.834 2.826 0.279
F -1.1 -6.8 1.8 -1.376 2.550 2.337
F 23.2 -11.9 0.7 -3.331 1.995 1.554
H -2.3 0.8 -0.3 1.519 -1.669 -3.992
H 11.8 -15.1 23.3 0.009 -0.765 -4.339
H 16.4 27.4 9.9 -0.058 -2.525 -3.956
H -1.6 -2.9 -1.7 -0.472 -1.536 0.848
H 3.5 -19.3 7.0 1.841 -1.484 1.716
H -12.8 2.0 13.1 2.277 -0.259 0.537
H -21.2 -18.6 26.7 0.228 -0.003 2.848
H -32.9 -42.0 -19.9 1.317 1.334 2.370
H -0.4 -7.1 8.4 0.101 1.326 0.090

Bond to hydrogen, length, relaxed length, force on H away from its neighbour:
C1–H13 1.091 1.089 -2.2
C1–H14 1.130 1.089 -29.0
C1–H15 1.142 1.088 -33.4
C4–H16 1.090 1.091 2.0
C5–H17 1.062 1.086 20.0
C5–H18 1.111 1.087 -16.3
C6–H19 1.044 1.088 38.2
C6–H20 1.186 1.086 -56.7
C7–H21 1.104 1.088 -10.5